Conformers (calculated, gas phase, atoms numbered as in the SMILES, hydrogens last, from a machine-learned potential, ±0.004 eV)

**O=C1NC(=O)[C@@H](c2ccc(F)cc2)[C@@H]1CCO**

conformer	shape	ΔE (eV)
1	C4-C6-C7-C8 -136°; C6-C14-C15-C16 169°; C14-C15-C16-O17 81°; C15-C16-O17-H29 -56°; hydrogen bond O17-H···O1 1.88 Å	0.000
2	C4-C6-C7-C8 43°; C6-C14-C15-C16 -50°; C14-C15-C16-O17 -44°; C15-C16-O17-H29 -57°	0.002
3	C4-C6-C7-C8 -126°; C6-C14-C15-C16 -171°; C14-C15-C16-O17 -43°; C15-C16-O17-H29 85°; hydrogen bond O17-H···O1 2.15 Å	0.040
4	C4-C6-C7-C8 62°; C6-C14-C15-C16 75°; C14-C15-C16-O17 -65°; C15-C16-O17-H29 175°	0.051

**O=C1NC(=O)[C@@H](c2ccc(F)cc2)[C@H]1CCO**

conformer	shape	ΔE (eV)
1	C4-C6-C7-C8 31°; C6-C14-C15-C16 -176°; C14-C15-C16-O17 -79°; C15-C16-O17-H29 69°; hydrogen bond O17-H···O1 1.95 Å	0.000
2	C4-C6-C7-C8 -119°; C6-C14-C15-C16 -77°; C14-C15-C16-O17 57°; C15-C16-O17-H29 61°	0.011
3	C4-C6-C7-C8 -121°; C6-C14-C15-C16 -68°; C14-C15-C16-O17 -56°; C15-C16-O17-H29 -69°	0.018
4	C4-C6-C7-C8 55°; C6-C14-C15-C16 -148°; C14-C15-C16-O17 -47°; C15-C16-O17-H29 -31°; hydrogen bond O17-H···O1 2.00 Å	0.022
5	C4-C6-C7-C8 -133°; C6-C14-C15-C16 -163°; C14-C15-C16-O17 62°; C15-C16-O17-H29 -174°	0.029

**CC(=O)C[C@@H](C)[C@@H]1CCC[C@H](/C=N/O)C1**

conformer	shape	ΔE (eV)
1	C1-C2-C4-C5 -167°; C2-C4-C5-C6 71°; C4-C5-C7-C8 71°; C10-C11-C12-N13 120°; C12-N13-O14-H34 180°; C5 on C7 equatorial; C12 on C11 equatorial	0.000
2	C1-C2-C4-C5 -171°; C2-C4-C5-C6 72°; C4-C5-C7-C8 -65°; C10-C11-C12-N13 118°; C12-N13-O14-H34 -180°; C5 on C7 equatorial; C12 on C11 equatorial	0.005
3	C1-C2-C4-C5 167°; C2-C4-C5-C6 164°; C4-C5-C7-C8 -73°; C10-C11-C12-N13 120°; C12-N13-O14-H34 -179°; C5 on C7 equatorial; C12 on C11 equatorial	0.005
4	C1-C2-C4-C5 -66°; C2-C4-C5-C6 -178°; C4-C5-C7-C8 -62°; C10-C11-C12-N13 119°; C12-N13-O14-H34 179°; C5 on C7 equatorial; C12 on C11 equatorial	0.010
5	C1-C2-C4-C5 -167°; C2-C4-C5-C6 70°; C4-C5-C7-C8 -172°; C10-C11-C12-N13 -123°; C12-N13-O14-H34 -180°; C5 on C7 equatorial; C12 on C11 equatorial	0.029

**CB(C)C[C@@H]1CO1**

conformer	shape	ΔE (eV)
1	C1-B2-C4-C5 9°; B2-C4-C5-C6 139°	0.000
2	C1-B2-C4-C5 -175°; B2-C4-C5-C6 140°	0.002
3	C1-B2-C4-C5 179°; B2-C4-C5-C6 -91°	0.016
4	C1-B2-C4-C5 179°; B2-C4-C5-C6 -90°	0.045